# Bond lengths and angles (computed, isolated molecules, atoms numbered as in the SMILES, hydrogens last)

## O=C(Nc1ncc2nonc2n1)N[C@H]1C[C@H](CB(O)O)SCS1

bond: length (Å)
O1=C2: 1.215
C2-N3: 1.413
N3-C4: 1.358
C4:N5: 1.402
N5:C6: 1.294
C6:C7: 1.428
C7:N8: 1.311
N8:O9: 1.361
O9:N10: 1.376
N10:C11: 1.315
C11:N12: 1.358
C2-N13: 1.345
N13-C14: 1.452
C14-C15: 1.528
C15-C16: 1.526
C16-C17: 1.530
C17-B18: 1.578
B18-O19: 1.362
B18-O20: 1.366
C16-S21: 1.833
S21-C22: 1.807
C22-S23: 1.799
N12:C4: 1.309
S23-C14: 1.827
C11:C7: 1.413
N3-H24: 1.007
C6-H25: 1.082
N13-H26: 1.012
C14-H27: 1.089
C15-H28: 1.088
C15-H29: 1.093
C16-H30: 1.089
C17-H31: 1.092
C17-H32: 1.098
O19-H33: 0.960
O20-H34: 0.957
C22-H35: 1.088
C22-H36: 1.086

angle: value (degrees)
O1-C2-N3: 117.8
O1-C2-N13: 126.2
N3-C2-N13: 116.0
C2-N3-C4: 131.6
N3-C4-N5: 110.7
N3-C4-N12: 121.2
N5-C4-N12: 128.1
C4-N5-C6: 118.4
N5-C6-C7: 119.1
C6-C7-N8: 132.6
C6-C7-C11: 117.6
N8-C7-C11: 109.8
C7-N8-O9: 104.1
N8-O9-N10: 113.2

## O=C(Nc1ncc[nH]1)NC1(/C=N/c2nnno2)CCCCCCC1

bond: length (Å)
O1=C2: 1.226
C2-N3: 1.366
N3-C4: 1.389
C4:N5: 1.307
N5:C6: 1.383
C6:C7: 1.363
C7:N8: 1.382
C2-N9: 1.370
N9-C10: 1.463
C10-C11: 1.524
C11=N12: 1.275
N12-C13: 1.375
C13:N14: 1.303
N14:N15: 1.371
N15:N16: 1.251
N16:O17: 1.421
C10-C18: 1.530
C18-C19: 1.523
C19-C20: 1.534
C20-C21: 1.536
C21-C22: 1.530
C22-C23: 1.529
C23-C24: 1.536
N8:C4: 1.349
C24-C10: 1.536
O17:C13: 1.323
N3-H25: 1.005
C6-H26: 1.075
C7-H27: 1.073
N8-H28: 1.007
N9-H29: 1.007
C11-H30: 1.090
C18-H31: 1.090
C18-H32: 1.092
C19-H33: 1.092
C19-H34: 1.092
C20-H35: 1.091
C20-H36: 1.091
C21-H37: 1.091
C21-H38: 1.094
C22-H39: 1.092
C22-H40: 1.095
C23-H41: 1.093
C23-H42: 1.090
C24-H43: 1.090
C24-H44: 1.091

angle: value (degrees)
O1-C2-N3: 122.9
O1-C2-N9: 122.4
N3-C2-N9: 114.7
C2-N3-C4: 124.7
N3-C4-N5: 122.7
N3-C4-N8: 123.7
N5-C4-N8: 113.5
C4-N5-C6: 104.1
N5-C6-C7: 110.7
C6-C7-N8: 105.5
C7-N8-C4: 106.2
C2-N9-C10: 119.3
N9-C10-C11: 109.5
N9-C10-C18: 111.1